Calculated bond lengths and angles (isolated molecules, atoms numbered as in the SMILES, hydrogens last)

F[C@@H]1C[C@@H]1C1CCC1

bond	length (Å)
F1-C2	1.371
C2-C3	1.487
C3-C4	1.520
C4-C5	1.495
C5-C6	1.546
C6-C7	1.544
C7-C8	1.545
C4-C2	1.490
C8-C5	1.547

angle	value (degrees)
F1-C2-C3	117.3
F1-C2-C4	117.6
C3-C2-C4	61.4
C2-C3-C4	59.4
C3-C4-C5	119.6
C3-C4-C2	59.2
C5-C4-C2	120.0
C4-C5-C6	118.7
C4-C5-C8	118.8
C6-C5-C8	88.0
C5-C6-C7	88.2
C6-C7-C8	88.1
C7-C8-C5	88.2

F[C@@H]1C[C@H]1C1CCC1

bond	length (Å)
F1-C2	1.370
C2-C3	1.487
C3-C4	1.520
C4-C5	1.494
C5-C6	1.547
C6-C7	1.544
C7-C8	1.544
C4-C2	1.486
C8-C5	1.547

angle	value (degrees)
F1-C2-C3	117.1
F1-C2-C4	117.7
C3-C2-C4	61.5
C2-C3-C4	59.2
C3-C4-C5	120.6
C3-C4-C2	59.3
C5-C4-C2	120.4
C4-C5-C6	119.0
C4-C5-C8	118.8
C6-C5-C8	88.0
C5-C6-C7	88.3
C6-C7-C8	88.2
C7-C8-C5	88.2